Bond lengths and angles (computed, isolated molecules, atoms numbered as in the SMILES, hydrogens last)

**C=C[C@H](S/C=C/C(N)=O)c1ccc(OC)cc1**

bond	length (Å)
C1=C2	1.332
C2-C3	1.494
C3-S4	1.839
S4-C5	1.732
C5=C6	1.339
C6-C7	1.481
C7-N8	1.364
C7=O9	1.219
C3-C10	1.507
C10:C11	1.387
C11:C12	1.395
C12:C13	1.391
C13-O14	1.358
O14-C15	1.414
C13:C16	1.397
C16:C17	1.382
C17:C10	1.399

angle	value (degrees)
C1-C2-C3	123.2
C2-C3-S4	110.9
C2-C3-C10	113.3
S4-C3-C10	106.6
C3-S4-C5	100.9
S4-C5-C6	124.2
C5-C6-C7	118.9
C6-C7-N8	114.5
C6-C7-O9	123.6
N8-C7-O9	121.9
C3-C10-C11	120.4
C3-C10-C17	121.3
C11-C10-C17	118.4
C10-C11-C12	121.5

**C=C[C@H](S/C=C\C(N)=O)c1ccc(OC)cc1**

bond	length (Å)
C1=C2	1.331
C2-C3	1.501
C3-S4	1.840
S4-C5	1.732
C5=C6	1.344
C6-C7	1.469
C7-N8	1.365
C7=O9	1.222
C3-C10	1.508
C10:C11	1.396
C11:C12	1.386
C12:C13	1.394
C13-O14	1.359
O14-C15	1.414
C13:C16	1.394
C16:C17	1.392
C17:C10	1.391

angle	value (degrees)
C1-C2-C3	123.6
C2-C3-S4	105.6
C2-C3-C10	111.9
S4-C3-C10	113.5
C3-S4-C5	98.7
S4-C5-C6	126.3
C5-C6-C7	121.6
C6-C7-N8	115.7
C6-C7-O9	122.3
N8-C7-O9	122.1
C3-C10-C11	120.0
C3-C10-C17	121.8
C11-C10-C17	118.2
C10-C11-C12	121.2

**C=C[C@H](S/C=C/C(N)=O)c1ccccc1**

bond	length (Å)
C1=C2	1.332
C2-C3	1.494
C3-S4	1.838
S4-C5	1.733
C5=C6	1.338
C6-C7	1.482
C7-N8	1.363
C7=O9	1.219
C3-C10	1.508
C10:C11	1.392
C11:C12	1.391
C12:C13	1.390
C13:C14	1.391
C14:C15	1.389
C15:C10	1.396

angle	value (degrees)
C1-C2-C3	123.1
C2-C3-S4	111.1
C2-C3-C10	113.3
S4-C3-C10	106.3
C3-S4-C5	100.7
S4-C5-C6	124.2
C5-C6-C7	118.7
C6-C7-N8	114.6
C6-C7-O9	123.5
N8-C7-O9	121.9
C3-C10-C11	119.9
C3-C10-C15	120.9
C11-C10-C15	119.1
C10-C11-C12	120.6

**C=C[C@H](S/C=C\C(N)=O)c1ccccc1**

bond	length (Å)
C1=C2	1.331
C2-C3	1.500
C3-S4	1.839
S4-C5	1.733
C5=C6	1.344
C6-C7	1.469
C7-N8	1.366
C7=O9	1.222
C3-C10	1.509
C10:C11	1.396
C11:C12	1.388
C12:C13	1.393
C13:C14	1.388
C14:C15	1.393
C15:C10	1.392

angle	value (degrees)
C1-C2-C3	123.5
C2-C3-S4	105.9
C2-C3-C10	111.6
S4-C3-C10	113.2
C3-S4-C5	98.7
S4-C5-C6	126.2
C5-C6-C7	121.6
C6-C7-N8	115.7
C6-C7-O9	122.2
N8-C7-O9	122.1
C3-C10-C11	121.3
C3-C10-C15	119.8
C11-C10-C15	119.0
C10-C11-C12	120.4